Geometry (calculated, gas phase, Å, at the energy minimum)

**CSc1ccccc1N(B(O)O)c1ncsn1, C9H10BN3O2S2**

Rotational constants (GHz): 0.551, 0.322, 0.293

27
CSc1ccccc1N(B(O)O)c1ncsn1
C -1.57 2.16 1.10
S 0.13 2.21 0.49
C -0.01 1.09 -0.87
C -0.10 1.60 -2.17
C -0.21 0.74 -3.26
C -0.23 -0.63 -3.06
C -0.12 -1.15 -1.78
C -0.01 -0.30 -0.69
N 0.10 -0.86 0.63
B -1.06 -1.49 1.24
O -2.19 -1.56 0.48
O -1.05 -1.98 2.51
C 1.31 -0.71 1.27
N 2.39 -0.25 0.58
C 3.41 -0.21 1.40
S 3.02 -0.75 2.97
N 1.45 -1.04 2.55
H -2.26 2.51 0.33
H -1.84 1.15 1.41
H -1.61 2.83 1.95
H -0.09 2.67 -2.31
H -0.29 1.15 -4.26
H -0.32 -1.30 -3.91
H -0.13 -2.22 -1.61
H -2.90 -1.99 0.97
H -0.20 -1.81 2.94
H 4.39 0.13 1.11

**C=CC/C=N/OC(=O)CC#N, C7H8N2O2**

Rotational constants (GHz): 1.978, 0.565, 0.474

19
C=CC/C=N/OC(=O)CC#N
C 1.35 3.28 1.18
C 0.75 2.09 1.13
C 1.47 0.81 0.79
C 0.96 0.25 -0.49
N 0.30 -0.84 -0.47
O -0.11 -1.16 -1.80
C -1.06 -2.13 -1.84
O -1.40 -2.57 -2.90
C -1.66 -2.59 -0.52
C -2.33 -1.52 0.20
N -2.88 -0.67 0.76
H 0.79 4.17 1.42
H 2.40 3.39 0.99
H -0.31 2.00 1.32
H 1.32 0.06 1.58
H 2.54 1.00 0.70
H 1.11 0.79 -1.42
H -2.37 -3.37 -0.76
H -0.87 -2.99 0.12

**N=C(CCO)Cc1ccncc1, C9H12N2O**

Rotational constants (GHz): 2.647, 0.413, 0.396

24
N=C(CCO)Cc1ccncc1
N 0.84 1.01 -0.72
C 0.78 0.55 0.46
C 1.68 1.12 1.53
C 2.72 2.10 1.00
O 2.12 3.25 0.42
C -0.15 -0.55 0.94
C -1.08 -1.07 -0.11
C -0.80 -2.24 -0.82
C -1.68 -2.66 -1.81
N -2.79 -2.00 -2.14
C -3.05 -0.87 -1.47
C -2.23 -0.37 -0.46
H 0.17 0.54 -1.33
H 1.05 1.62 2.27
H 2.18 0.30 2.04
H 3.36 1.59 0.27
H 3.34 2.45 1.82
H 1.63 2.91 -0.34
H 0.47 -1.36 1.33
H -0.72 -0.16 1.79
H 0.08 -2.82 -0.60
H -1.49 -3.57 -2.36
H -3.95 -0.34 -1.75
H -2.50 0.55 0.04

**CC#Cc1cc(C(=O)O)n[nH]1, C7H6N2O2**

Rotational constants (GHz): 4.170, 0.463, 0.418

17
CC#Cc1cc(C(=O)O)n[nH]1
C -0.07 4.03 -1.04
C -0.06 2.61 -0.72
C -0.05 1.43 -0.44
C -0.04 0.05 -0.11
C 0.33 -0.62 1.03
C 0.12 -1.97 0.73
C 0.33 -3.16 1.59
O 0.74 -3.09 2.71
O 0.03 -4.33 1.01
N -0.35 -2.14 -0.51
N -0.43 -0.90 -1.00
H -1.02 4.31 -1.49
H 0.07 4.62 -0.14
H 0.73 4.27 -1.73
H 0.69 -0.21 1.95
H -0.27 -4.15 0.11
H -0.76 -0.75 -1.94

**N#CCNC(=O)OCCN, C5H9N3O2**

Rotational constants (GHz): 1.593, 1.189, 0.778

19
N#CCNC(=O)OCCN
N -0.86 2.43 -1.29
C -0.40 1.52 -1.84
C 0.21 0.34 -2.49
N 1.36 -0.16 -1.78
C 1.26 -0.65 -0.50
O 2.21 -0.84 0.22
O -0.02 -0.89 -0.19
C -0.26 -1.32 1.17
C -0.39 -0.13 2.08
N -1.56 0.66 1.70
H 0.51 0.62 -3.50
H -0.55 -0.43 -2.57
H 2.25 0.25 -1.98
H 0.56 -1.97 1.48
H -1.20 -1.87 1.11
H 0.55 0.43 2.07
H -0.54 -0.51 3.09
H -1.40 1.14 0.83
H -1.72 1.39 2.39

**CSc1cccc(/C=C/CS)c1, C10H12S2**

Rotational constants (GHz): 1.984, 0.235, 0.219

24
CSc1cccc(/C=C/CS)c1
C -3.97 0.06 -2.61
S -2.41 0.93 -2.49
C -1.57 0.03 -1.23
C -2.09 -1.06 -0.55
C -1.34 -1.69 0.44
C -0.07 -1.24 0.76
C 0.48 -0.13 0.08
C 1.81 0.40 0.38
C 2.55 0.11 1.46
C 3.89 0.71 1.70
S 3.91 1.74 3.21
C -0.28 0.48 -0.91
H -4.54 0.58 -3.37
H -4.52 0.10 -1.67
H -3.83 -0.97 -2.92
H -3.08 -1.44 -0.78
H -1.75 -2.54 0.95
H 0.51 -1.75 1.52
H 2.20 1.11 -0.34
H 2.18 -0.56 2.22
H 4.64 -0.05 1.89
H 4.22 1.30 0.85
H 2.91 2.54 2.84
H 0.13 1.33 -1.44